# Calculated bond lengths and angles of FC(F)(F)O[C@@]12CS[C@@H]1C[C@H]1CC[C@@H]1C2 (isolated molecules, atoms numbered as in the SMILES, hydrogens last)

bond: length (Å)
- F1-C2: 1.323
- C2-F3: 1.341
- C2-F4: 1.341
- C2-O5: 1.333
- O5-C6: 1.456
- C6-C7: 1.530
- C7-S8: 1.833
- S8-C9: 1.849
- C9-C10: 1.529
- C10-C11: 1.506
- C11-C12: 1.542
- C12-C13: 1.558
- C13-C14: 1.542
- C14-C15: 1.505
- C9-C6: 1.558
- C14-C11: 1.526
- C15-C6: 1.538

angle: value (degrees)
- F1-C2-F3: 107.6
- F1-C2-F4: 107.9
- F1-C2-O5: 108.2
- F3-C2-F4: 106.4
- F3-C2-O5: 112.8
- F4-C2-O5: 113.7
- C2-O5-C6: 121.2
- O5-C6-C7: 115.0
- O5-C6-C9: 117.6
- O5-C6-C15: 102.9
- C7-C6-C9: 95.2
- C7-C6-C15: 111.6
- C9-C6-C15: 115.1
- C6-C7-S8: 89.6